## Enthalpies of isomers (computed, isolated molecules, 298.15 K, machine-learned potential, ±0.3 kcal/mol)

### C4H7BrO2

isomer: ΔH relative to the lowest isomer listed (kcal/mol)
- O=CC[C@H](Br)CO: 0.0
- O=C[C@H](Br)CCO: 2.2
- O[C@H](Br)C[C@H]1CO1: 19.0

### C14H21NOSi

- C=CO[C@H](/C=C/[Si](C)(C)C)c1ccc(N)cc1: 0.0
- C=CO[C@H](/C=C\[Si](C)(C)C)c1ccc(N)cc1: 1.7

### C14H22N2O3

- CCO[C@]1(NC(C)=O)[C@H](C)[C@H]2CN(C#COC)C[C@H]21: 0.0
- CCO[C@]1(NC(C)=O)[C@@H](C)[C@@H]2CN(C#COC)C[C@@H]21: 1.0
- CCO[C@]1(NC(C)=O)[C@H]2CN(C#COC)C[C@H]2[C@H]1C: 1.1